## Calculated tautomers (gas phase, 298.15 K, machine-learned potential, ±2 kJ/mol)

tautomer A: tautomer B; ΔH (A to B) (kJ/mol); ΔG (A to B) (kJ/mol)
CC(=O)c1cnc(Br)nc1: C=C(O)c1cnc(Br)nc1; 46; 47
COC=CC1CC1CC(=O)O: COC=CC1CC1C=C(O)O; 88; 88
CC(C)CN=CS: CC(C)CNC=S; -37; -36
CC(=O)Nc1cc(C=O)no1: CC(=O)N=c1cc(C=O)[nH]o1; 91; 93
CC(=O)Nc1cc(C=O)no1: CC(O)=Nc1cc(C=O)no1; 33; 37
CC(=O)Nc1cc(C=O)no1: C=C(O)N=C1CC(C=O)=NO1; 135; 139
CC(=O)Nc1cc(C=O)no1: C=C(O)N=c1cc(C=O)[nH]o1; 168; 172
CCCC(=O)OC(C)CC=O: CCC=C(O)OC(C)CC=O; 103; 104
CCCC(=O)OC(C)CC=O: CCCC(=O)OC(C)C=CO; 15; 19
CCCC(=O)OC(C)CC=O: CCC=C(O)OC(C)C=CO; 144; 143